Relaxed molecules: calculated positions (bohr); atoms in the order of the SMILES, hydrogens last

## COc1ccc(CCCC(F)(F)F)cc1

Aromatic bonds: C3:C4, C3:C15, C4:C5, C5:C6, C6:C14, C14:C15

Angles: C1–O2–C3 117°, O2–C3–C4 116°, O2–C3–C15 125°, C4–C3–C15 120°, C3–C4–C5 120°, C4–C5–C6 121°, C5–C6–C7 121°, C5–C6–C14 118°, C7–C6–C14 121°, C6–C7–C8 113°, C7–C8–C9 112°, C8–C9–C10 113°, C9–C10–F11 112°, C9–C10–F12 112°, C9–C10–F13 112°, F11–C10–F12 107°, F11–C10–F13 107°, F12–C10–F13 107°, C6–C14–C15 122°, C3–C15–C14 119°

atom  x (bohr)  y (bohr)  z (bohr)
C1    -2.592    -2.981    -7.843
O2    -0.356    -1.760    -7.039
C3    0.098     -1.709    -4.509
C4    2.325     -0.512    -3.766
C5    2.950     -0.373    -1.229
C6    1.394     -1.414    0.632
C7    2.036     -1.190    3.395
C8    0.345     0.693     4.795
C9    0.612     3.356     3.745
C10   -1.021    5.236     5.102
F11   -3.479    4.637     4.959
F12   -0.446    5.394     7.565
F13   -0.767    7.561     4.135
C14   -0.818    -2.598    -0.145
C15   -1.483    -2.762    -2.690
H16   -2.595    -2.858    -9.888
H17   -4.266    -2.042    -7.092
H18   -2.605    -4.964    -7.274
H19   3.533     0.288     -5.204
H20   4.690     0.555     -0.680
H21   4.008     -0.615    3.593
H22   1.857     -3.033    4.303
H23   0.829     0.688     6.798
H24   -1.621    0.094     4.639
H25   0.088     3.419     1.755
H26   2.556     4.022     3.906
H27   -2.064    -3.428    1.250
H28   -3.216    -3.700    -3.211

## C=C[C@@H]1C[C@H]1C(=O)OC

Double bonds: C1=C2, C6=O7

Angles: C1–C2–C3 125°, C2–C3–C4 122°, C2–C3–C5 118°, C4–C3–C5 60°, C3–C4–C5 61°, C3–C5–C4 59°, C3–C5–C6 117°, C4–C5–C6 117°, C5–C6–O7 125°, C5–C6–O8 112°, O7–C6–O8 123°, C6–O8–C9 114°

atom  x (bohr)  y (bohr)  z (bohr)
C1    -0.983    4.463     4.632
C2    0.564     2.688     3.737
C3    0.884     2.049     1.033
C4    -1.050    2.710     -0.891
C5    -0.768    -0.018    -0.090
C6    0.451     -1.750    -1.906
O7    2.073     -1.150    -3.394
O8    -0.460    -4.109    -1.704
C9    0.655     -5.882    -3.418
H10   -2.118    5.620     3.388
H11   -1.144    4.805     6.637
H12   1.694     1.592     5.049
H13   2.810     1.981     0.349
H14   -0.388    3.156     -2.768
H15   -2.752    3.653     -0.285
H16   -2.210    -0.820    1.109
H17   -0.271    -7.668    -3.039
H18   2.676     -6.023    -3.082
H19   0.337     -5.294    -5.360